Conformers (calculated, isolated molecules, atoms numbered as in the SMILES, hydrogens last, machine-learned potential, ±0.1 kcal/mol)

CP(C)c1ccncc1Sc1ccccc1

| conformer | shape | ΔE (kcal/mol) |
| --- | --- | --- |
| 1 | C1-P2-C4-C5 109°; C8-C9-S10-C11 -78°; C9-S10-C11-C12 -10° | 0.00 |
| 2 | C1-P2-C4-C5 104°; C8-C9-S10-C11 105°; C9-S10-C11-C12 -23° | 0.17 |
| 3 | C1-P2-C4-C5 -5°; C8-C9-S10-C11 -106°; C9-S10-C11-C12 -151° | 0.22 |
| 4 | C1-P2-C4-C5 -10°; C8-C9-S10-C11 -71°; C9-S10-C11-C12 -59° | 0.52 |

COCOC(=O)[C@H](N)Cl

| conformer | shape | ΔE (kcal/mol) |
| --- | --- | --- |
| 1 | C1-O2-C3-O4 -71°; O2-C3-O4-C5 174°; C3-O4-C5-O6 4°; O4-C5-C7-N8 -153°; C5-C7-N8-H16 -46° | 0.00 |
| 2 | C1-O2-C3-O4 71°; O2-C3-O4-C5 180°; C3-O4-C5-O6 3°; O4-C5-C7-N8 -150°; C5-C7-N8-H16 -47° | 0.50 |
| 3 | C1-O2-C3-O4 -65°; O2-C3-O4-C5 -80°; C3-O4-C5-O6 -9°; O4-C5-C7-N8 46°; C5-C7-N8-H16 -56° | 0.57 |
| 4 | C1-O2-C3-O4 -166°; O2-C3-O4-C5 79°; C3-O4-C5-O6 6°; O4-C5-C7-N8 -151°; C5-C7-N8-H16 -48° | 2.74 |

NCONc1nc(S(N)(=O)=O)ns1

| conformer | shape | ΔE (kcal/mol) |
| --- | --- | --- |
| 1 | H14-N1-C2-O3 -58°; N1-C2-O3-N4 -68°; C2-O3-N4-C5 -120°; O3-N4-C5-N6 -164°; N6-C7-S8-N9 -177° | 0.00 |
| 2 | H14-N1-C2-O3 -66°; N1-C2-O3-N4 65°; C2-O3-N4-C5 -126°; O3-N4-C5-N6 -162°; N6-C7-S8-N9 179° | 1.51 |
| 3 | H14-N1-C2-O3 -58°; N1-C2-O3-N4 -67°; C2-O3-N4-C5 -120°; O3-N4-C5-N6 -164°; N6-C7-S8-N9 -62° | 1.81 |
| 4 | H14-N1-C2-O3 67°; N1-C2-O3-N4 -67°; C2-O3-N4-C5 -120°; O3-N4-C5-N6 -164°; N6-C7-S8-N9 180° | 1.95 |
| 5 | H14-N1-C2-O3 -62°; N1-C2-O3-N4 -178°; C2-O3-N4-C5 121°; O3-N4-C5-N6 164°; N6-C7-S8-N9 179° | 2.87 |